## Conformers, calculated (isolated molecules, atoms numbered as in the SMILES, hydrogens last, machine-learned potential, ±0.4 kJ/mol)

### CC(C)(C)[C@@H]1SCCCC[C@@H]2CCOC[C@@H]21

conformer	shape	ΔE (kJ/mol)
1	C1-C2-C5-S6 -67°	0.00
2	C1-C2-C5-S6 50°; C10 on C11 equatorial; C5 on C16 axial	3.12
3	C1-C2-C5-S6 -177°	6.30

### CC(C)(C)[C@@H]1SCCCC[C@@H]2CCOC[C@H]21

conformer	shape	ΔE (kJ/mol)
1	C1-C2-C5-S6 -167°; C10 on C11 equatorial; C5 on C16 equatorial	0.00
2	C1-C2-C5-S6 80°; C10 on C11 equatorial; C5 on C16 equatorial	5.34
3	C1-C2-C5-S6 77°	16.98
4	C1-C2-C5-S6 -165°	17.88

### CC(C)(C)[C@@H]1SCCCC[C@H]2CCOC[C@H]21

conformer	shape	ΔE (kJ/mol)
1	C1-C2-C5-S6 -57°	0.00
2	C1-C2-C5-S6 -33°	8.71
3	C1-C2-C5-S6 -60°	20.18
4	C1-C2-C5-S6 -171°	21.04
5	C1-C2-C5-S6 -52°	24.93

### C1CC[C@@H]2CCC[C@H]2C1

conformer	shape	ΔE (kJ/mol)
1	C5 on C4 equatorial; C7 on C8 equatorial	0.00
2	differs in other angles	25.26

### C1CC[C@H]2CCC[C@H]2C1

conformer	shape	ΔE (kJ/mol)
1	C5 on C4 equatorial; C7 on C8 axial	0.00
2	differs in other angles	13.01
3	differs in other angles	14.15

### C(=N/c1ccc2ccccc2c1)/c1cccc2cccnc12

conformer	shape	ΔE (kJ/mol)
1	C1-N2-C3-C4 -122°; N2-C1-C13-C14 40°	0.00
2	C1-N2-C3-C4 120°; N2-C1-C13-C14 -42°	0.08
3	C1-N2-C3-C4 -60°; N2-C1-C13-C14 -37°	0.75
4	C1-N2-C3-C4 57°; N2-C1-C13-C14 40°	0.76
5	C1-N2-C3-C4 128°; N2-C1-C13-C14 128°	5.33